# Deprotonation enthalpies (computed, gas phase, 298.15 K, ±0.03 eV)

## CC(C)(C)CC(=O)Nc1cccc(S(C)(=O)=O)c1

| ion formed | atom | deprotonation enthalpy (eV) |
| --- | --- | --- |
| CC(C)(C)CC(=O)[N-]c1cccc(S(C)(=O)=O)c1 | N | 14.617 |
| CC(C)(C)[CH-]C(=O)Nc1cccc(S(C)(=O)=O)c1 | C | 15.457 |
| [CH2-]S(=O)(=O)c1cccc(NC(=O)CC(C)(C)C)c1 | C | 15.641 |

## CC(C)(C)CC(=O)Nc1cccc([N+](=O)[O-])c1

| ion formed | atom | deprotonation enthalpy (eV) |
| --- | --- | --- |
| CC(C)(C)CC(=O)[N-]c1cccc([N+](=O)[O-])c1 | N | 14.591 |
| CC(C)(C)[CH-]C(=O)Nc1cccc([N+](=O)[O-])c1 | C | 15.420 |